**Calculated conformers (isolated molecules, atoms numbered as in the SMILES, hydrogens last, ±0.004 eV)**

OCc1ccc2cccc(Br)c2c1:

| conformer | shape | energy above the lowest (eV) |
| --- | --- | --- |
| 1 | H14-O1-C2-C3 -57°; O1-C2-C3-C4 -57° | 0.000 |
| 2 | H14-O1-C2-C3 -179°; O1-C2-C3-C4 -180° | 0.049 |
| 3 | H14-O1-C2-C3 -172°; O1-C2-C3-C4 46° | 0.050 |

NC(=O)c1cnc(/C=C/B(O)O)cn1:

| conformer | shape | energy above the lowest (eV) |
| --- | --- | --- |
| 1 | H15-N1-C2-O3 -179°; N1-C2-C4-C5 179°; N6-C7-C8-C9 2°; C8-C9-B10-O11 180°; C9-B10-O11-H20 -180° | 0.000 |
| 2 | H15-N1-C2-O3 1°; N1-C2-C4-C5 -179°; N6-C7-C8-C9 -169°; C8-C9-B10-O11 1°; C9-B10-O11-H20 -180° | 0.031 |
| 3 | H15-N1-C2-O3 -10°; N1-C2-C4-C5 33°; N6-C7-C8-C9 -1°; C8-C9-B10-O11 179°; C9-B10-O11-H20 180° | 0.342 |
| 4 | H15-N1-C2-O3 9°; N1-C2-C4-C5 -34°; N6-C7-C8-C9 -180°; C8-C9-B10-O11 -180°; C9-B10-O11-H20 180° | 0.369 |